**Conformers of CN[C@@]12CS[C@H](Nc3ncon3)[C@H]1CCCCCN2, computed (gas phase, atoms numbered as in the SMILES, hydrogens last, ±0.4 kJ/mol)**

{"conformer": "1", "shape": "C1-N2-C3-C4 67°; S5-C6-N7-C8 72°; C6-N7-C8-N9 -166°", "relative_energy_kj_per_mol": 0.00}
{"conformer": "2", "shape": "C1-N2-C3-C4 68°; S5-C6-N7-C8 77°; C6-N7-C8-N9 30°", "relative_energy_kj_per_mol": 3.13}
{"conformer": "3", "shape": "C1-N2-C3-C4 51°; S5-C6-N7-C8 84°; C6-N7-C8-N9 32°", "relative_energy_kj_per_mol": 14.46}
{"conformer": "4", "shape": "C1-N2-C3-C4 -171°; S5-C6-N7-C8 -59°; C6-N7-C8-N9 160°", "relative_energy_kj_per_mol": 16.32}